Relaxed molecules: calculated positions (Å); atoms in the order of the SMILES, hydrogens last

C=C(C)[C@H]1C[C@@H]1/C=C/C(C)=O

C1: at (-0.871, 3.440, 0.992)
C2: at (-0.972, 2.393, 0.172)
C3: at (-2.239, 2.063, -0.561)
C4: at (0.153, 1.455, -0.079)
C5: at (1.288, 1.283, 0.868)
C6: at (0.244, 0.191, 0.763)
C7: at (0.591, -1.072, 0.110)
C8: at (0.101, -2.270, 0.454)
C9: at (0.456, -3.536, -0.215)
C10: at (1.435, -3.512, -1.365)
O11: at (-0.039, -4.583, 0.163)
H12: at (0.054, 3.678, 1.498)
H13: at (-1.716, 4.092, 1.165)
H14: at (-3.025, 2.783, -0.346)
H15: at (-2.066, 2.052, -1.638)
H16: at (-2.589, 1.067, -0.286)
H17: at (0.379, 1.299, -1.129)
H18: at (1.289, 1.862, 1.779)
H19: at (2.264, 1.073, 0.457)
H20: at (-0.459, 0.127, 1.582)
H21: at (1.298, -1.001, -0.712)
H22: at (-0.604, -2.370, 1.270)
H23: at (1.569, -4.525, -1.728)
H24: at (1.065, -2.882, -2.172)
H25: at (2.395, -3.110, -1.043)

Angles: C1–C2–C3 122°, C1–C2–C4 123°, C3–C2–C4 115°, C2–C4–C5 123°, C2–C4–C6 118°, C5–C4–C6 60°, C4–C5–C6 61°, C4–C6–C5 59°, C4–C6–C7 119°, C5–C6–C7 119°, C6–C7–C8 125°, C7–C8–C9 124°, C8–C9–C10 119°, C8–C9–O11 120°, C10–C9–O11 121°

C7=C8 E: C6 and C9 on opposite sides

C#CCC(=O)OC[N+](=O)[O-]

C1: at (-1.502, 1.669, 3.037)
C2: at (-1.266, 0.793, 2.247)
C3: at (-0.995, -0.271, 1.293)
C4: at (0.138, 0.050, 0.352)
O5: at (0.717, 1.085, 0.226)
O6: at (0.425, -1.067, -0.391)
C7: at (1.345, -0.860, -1.406)
N8: at (0.684, -0.208, -2.601)
O9: at (1.414, -0.070, -3.566)
O10: at (-0.482, 0.121, -2.516)
H11: at (-1.705, 2.449, 3.728)
H12: at (-1.870, -0.469, 0.672)
H13: at (-0.759, -1.207, 1.800)
H14: at (1.702, -1.822, -1.752)
H15: at (2.152, -0.192, -1.125)

Angles: C1–C2–C3 179°, C2–C3–C4 113°, C3–C4–O5 128°, C3–C4–O6 109°, O5–C4–O6 123°, C4–O6–C7 114°, O6–C7–N8 111°, C7–N8–O9 114°, C7–N8–O10 119°, O9–N8–O10 127°